Deprotonation enthalpies (computed, isolated molecules, 298.15 K, ±0.02 eV)

C#CCOS(=O)(=O)O:

ion formed: atom, deprotonation enthalpy (eV)
C#CCOS(=O)(=O)[O-]: O, 13.372
[C-]#CCOS(=O)(=O)O: C, 14.979

C=CCCOS(=O)(=O)O:

C=CCCOS(=O)(=O)[O-]: O, 13.519

C=CCOS(=O)(=O)O:

C=CCOS(=O)(=O)[O-]: O, 13.509

CC#CCOS(=O)(=O)O:

CC#CCOS(=O)(=O)[O-]: O, 13.533

CC(=O)COS(=O)(=O)O:

CC(=O)COS(=O)(=O)[O-]: O, 13.387

CC(C)COS(=O)(=O)O:

CC(C)COS(=O)(=O)[O-]: O, 13.577

CCCOS(=O)(=O)O:

CCCOS(=O)(=O)[O-]: O, 13.589

CN(C)COS(=O)(=O)O:

CN(C)COS(=O)(=O)[O-]: O, 13.685